Electron affinities of radicals (calculated, isolated molecules, 298.15 K, ±0.03 eV)

radical	anion	electron affinity (eV)
[CH2]C(=O)c1c[nH]c2cc(S(C)(=O)=O)ccc12	[CH2-]C(=O)c1c[nH]c2cc(S(C)(=O)=O)ccc12	2.223
[NH]c1ccnc(Cc2ccccc2)c1	[NH-]c1ccnc(Cc2ccccc2)c1	2.339
[CH2]S(=O)(=O)c1ccc2c(C(C)=O)c[nH]c2c1	[CH2-]S(=O)(=O)c1ccc2c(C(C)=O)c[nH]c2c1	2.432
CC(=O)C1=C[N]c2cc(S(C)(=O)=O)ccc21	CC(=O)c1c[n-]c2cc(S(C)(=O)=O)ccc12	3.665